Conformers, computed (isolated molecules, atoms numbered as in the SMILES, hydrogens last, from a machine-learned potential, ±0.1 kcal/mol):

CCOCS(=O)(=O)[C@@]12CCCC[C@@H]1N[C@@]2(Br)SC

{"conformer": "1", "shape": "C1-C2-O3-C4 178°; C2-O3-C4-S5 88°; O3-C4-S5-O6 -177°; C4-S5-C8-C9 -152°; N14-C15-S17-C18 -165°", "relative_energy_kcal_per_mol": 0.00}
{"conformer": "2", "shape": "C1-C2-O3-C4 179°; C2-O3-C4-S5 -87°; O3-C4-S5-O6 42°; C4-S5-C8-C9 75°; N14-C15-S17-C18 -70°", "relative_energy_kcal_per_mol": 1.36}
{"conformer": "3", "shape": "C1-C2-O3-C4 178°; C2-O3-C4-S5 -165°; O3-C4-S5-O6 -171°; C4-S5-C8-C9 -176°; N14-C15-S17-C18 177°", "relative_energy_kcal_per_mol": 2.32}
{"conformer": "4", "shape": "C1-C2-O3-C4 -80°; C2-O3-C4-S5 -88°; O3-C4-S5-O6 172°; C4-S5-C8-C9 75°; N14-C15-S17-C18 -71°", "relative_energy_kcal_per_mol": 2.39}
{"conformer": "5", "shape": "C1-C2-O3-C4 176°; C2-O3-C4-S5 88°; O3-C4-S5-O6 167°; C4-S5-C8-C9 53°; N14-C15-S17-C18 38°", "relative_energy_kcal_per_mol": 2.98}

CCOCS(=O)(=O)[C@@]12CCCC[C@@H]1N[C@]2(Br)SC

{"conformer": "1", "shape": "C1-C2-O3-C4 -80°; C2-O3-C4-S5 -88°; O3-C4-S5-O6 -177°; C4-S5-C8-C9 85°; N14-C15-S17-C18 55°", "relative_energy_kcal_per_mol": 0.00}
{"conformer": "2", "shape": "C1-C2-O3-C4 71°; C2-O3-C4-S5 165°; O3-C4-S5-O6 -162°; C4-S5-C8-C9 89°; N14-C15-S17-C18 50°", "relative_energy_kcal_per_mol": 0.99}
{"conformer": "3", "shape": "C1-C2-O3-C4 -180°; C2-O3-C4-S5 90°; O3-C4-S5-O6 -176°; C4-S5-C8-C9 -154°; N14-C15-S17-C18 -177°", "relative_energy_kcal_per_mol": 2.39}
{"conformer": "4", "shape": "C1-C2-O3-C4 81°; C2-O3-C4-S5 85°; O3-C4-S5-O6 -166°; C4-S5-C8-C9 -45°; N14-C15-S17-C18 176°", "relative_energy_kcal_per_mol": 3.25}
{"conformer": "5", "shape": "C1-C2-O3-C4 178°; C2-O3-C4-S5 83°; O3-C4-S5-O6 -168°; C4-S5-C8-C9 -41°; N14-C15-S17-C18 56°", "relative_energy_kcal_per_mol": 4.76}

CCOCS(=O)(=O)[C@@]12CCSC[C@]1(C(C)=O)[C@@H](C(C)(C)C)CN2

{"conformer": "1", "shape": "C1-C2-O3-C4 -178°; C2-O3-C4-S5 -89°; O3-C4-S5-O6 172°; C4-S5-C8-C9 146°; C12-C13-C14-C15 -5°; hydrogen bond N23-H···O3 2.15 Å", "relative_energy_kcal_per_mol": 0.00}
{"conformer": "2", "shape": "C1-C2-O3-C4 -178°; C2-O3-C4-S5 77°; O3-C4-S5-O6 -67°; C4-S5-C8-C9 35°; C12-C13-C14-C15 5°; S5 on C8 axial; N23 on C8 equatorial; C14 on C13 equatorial; C17 on C13 axial; hydrogen bond N23-H···O6 2.28 Å; hydrogen bond N23-H···O16 2.23 Å", "relative_energy_kcal_per_mol": 0.16}
{"conformer": "3", "shape": "C1-C2-O3-C4 -179°; C2-O3-C4-S5 -174°; O3-C4-S5-O6 -80°; C4-S5-C8-C9 52°; C12-C13-C14-C15 13°; S5 on C8 axial; N23 on C8 equatorial; C14 on C13 equatorial; C17 on C13 axial; hydrogen bond N23-H···O16 2.27 Å", "relative_energy_kcal_per_mol": 4.35}
{"conformer": "4", "shape": "C1-C2-O3-C4 -73°; C2-O3-C4-S5 178°; O3-C4-S5-O6 -59°; C4-S5-C8-C9 34°; C12-C13-C14-C15 7°; S5 on C8 axial; N23 on C8 equatorial; C14 on C13 equatorial; C17 on C13 axial; hydrogen bond N23-H···O6 2.30 Å; hydrogen bond N23-H···O16 2.30 Å", "relative_energy_kcal_per_mol": 4.56}
{"conformer": "5", "shape": "C1-C2-O3-C4 -78°; C2-O3-C4-S5 107°; O3-C4-S5-O6 -74°; C4-S5-C8-C9 51°; C12-C13-C14-C15 172°; S5 on C8 axial; N23 on C8 equatorial; C14 on C13 equatorial; C17 on C13 axial", "relative_energy_kcal_per_mol": 4.95}

CCOCS(=O)(=O)c1ccc(SC)nc1

{"conformer": "1", "shape": "C1-C2-O3-C4 178°; C2-O3-C4-S5 88°; O3-C4-S5-O6 174°; C4-S5-C8-C9 92°; C10-C11-S12-C13 180°", "relative_energy_kcal_per_mol": 0.00}
{"conformer": "2", "shape": "C1-C2-O3-C4 -177°; C2-O3-C4-S5 89°; O3-C4-S5-O6 -53°; C4-S5-C8-C9 93°; C10-C11-S12-C13 -180°", "relative_energy_kcal_per_mol": 0.01}
{"conformer": "3", "shape": "C1-C2-O3-C4 176°; C2-O3-C4-S5 89°; O3-C4-S5-O6 -53°; C4-S5-C8-C9 -87°; C10-C11-S12-C13 -180°", "relative_energy_kcal_per_mol": 0.03}
{"conformer": "4", "shape": "C1-C2-O3-C4 -79°; C2-O3-C4-S5 -90°; O3-C4-S5-O6 -174°; C4-S5-C8-C9 -91°; C10-C11-S12-C13 -179°", "relative_energy_kcal_per_mol": 0.94}